Calculated bond lengths and angles (isolated molecules, atoms numbered as in the SMILES, hydrogens last)

C[C@]1(NC(=O)Nc2ncns2)CC[C@@]2(NO)CCO[C@]2(F)O1:

{"bond": "C1-C2", "length_angstrom": 1.512}
{"bond": "C2-N3", "length_angstrom": 1.470}
{"bond": "N3-C4", "length_angstrom": 1.354}
{"bond": "C4=O5", "length_angstrom": 1.221}
{"bond": "C4-N6", "length_angstrom": 1.384}
{"bond": "N6-C7", "length_angstrom": 1.371}
{"bond": "C7:N8", "length_angstrom": 1.309}
{"bond": "N8:C9", "length_angstrom": 1.365}
{"bond": "C9:N10", "length_angstrom": 1.307}
{"bond": "N10:S11", "length_angstrom": 1.659}
{"bond": "C2-C12", "length_angstrom": 1.537}
{"bond": "C12-C13", "length_angstrom": 1.532}
{"bond": "C13-C14", "length_angstrom": 1.515}
{"bond": "C14-N15", "length_angstrom": 1.473}
{"bond": "N15-O16", "length_angstrom": 1.437}
{"bond": "C14-C17", "length_angstrom": 1.527}
{"bond": "C17-C18", "length_angstrom": 1.546}
{"bond": "C18-O19", "length_angstrom": 1.457}
{"bond": "O19-C20", "length_angstrom": 1.359}
{"bond": "C20-F21", "length_angstrom": 1.422}
{"bond": "C20-O22", "length_angstrom": 1.355}
{"bond": "O22-C2", "length_angstrom": 1.445}
{"bond": "S11:C7", "length_angstrom": 1.719}
{"bond": "C20-C14", "length_angstrom": 1.520}

{"angle": "C1-C2-N3", "value_degrees": 110.5}
{"angle": "C1-C2-C12", "value_degrees": 111.2}
{"angle": "C1-C2-O22", "value_degrees": 104.5}
{"angle": "N3-C2-C12", "value_degrees": 111.7}
{"angle": "N3-C2-O22", "value_degrees": 104.9}
{"angle": "C12-C2-O22", "value_degrees": 113.6}
{"angle": "C2-N3-C4", "value_degrees": 123.5}
{"angle": "N3-C4-O5", "value_degrees": 125.5}
{"angle": "N3-C4-N6", "value_degrees": 114.1}
{"angle": "O5-C4-N6", "value_degrees": 120.4}
{"angle": "C4-N6-C7", "value_degrees": 122.1}
{"angle": "N6-C7-N8", "value_degrees": 121.1}
{"angle": "N6-C7-S11", "value_degrees": 125.8}
{"angle": "N8-C7-S11", "value_degrees": 113.0}

C[C@]1(NC(=O)Nc2ncns2)CC[C@@]2(NO)CCO[C@@]2(F)O1:

{"bond": "C1-C2", "length_angstrom": 1.513}
{"bond": "C2-N3", "length_angstrom": 1.468}
{"bond": "N3-C4", "length_angstrom": 1.358}
{"bond": "C4=O5", "length_angstrom": 1.220}
{"bond": "C4-N6", "length_angstrom": 1.384}
{"bond": "N6-C7", "length_angstrom": 1.372}
{"bond": "C7:N8", "length_angstrom": 1.309}
{"bond": "N8:C9", "length_angstrom": 1.366}
{"bond": "C9:N10", "length_angstrom": 1.307}
{"bond": "N10:S11", "length_angstrom": 1.658}
{"bond": "C2-C12", "length_angstrom": 1.536}
{"bond": "C12-C13", "length_angstrom": 1.522}
{"bond": "C13-C14", "length_angstrom": 1.528}
{"bond": "C14-N15", "length_angstrom": 1.461}
{"bond": "N15-O16", "length_angstrom": 1.433}
{"bond": "C14-C17", "length_angstrom": 1.537}
{"bond": "C17-C18", "length_angstrom": 1.524}
{"bond": "C18-O19", "length_angstrom": 1.434}
{"bond": "O19-C20", "length_angstrom": 1.385}
{"bond": "C20-F21", "length_angstrom": 1.363}
{"bond": "C20-O22", "length_angstrom": 1.372}
{"bond": "O22-C2", "length_angstrom": 1.428}
{"bond": "S11:C7", "length_angstrom": 1.719}
{"bond": "C20-C14", "length_angstrom": 1.558}

{"angle": "C1-C2-N3", "value_degrees": 110.4}
{"angle": "C1-C2-C12", "value_degrees": 112.1}
{"angle": "C1-C2-O22", "value_degrees": 105.1}
{"angle": "N3-C2-C12", "value_degrees": 112.3}
{"angle": "N3-C2-O22", "value_degrees": 105.0}
{"angle": "C12-C2-O22", "value_degrees": 111.4}
{"angle": "C2-N3-C4", "value_degrees": 121.5}
{"angle": "N3-C4-O5", "value_degrees": 125.1}
{"angle": "N3-C4-N6", "value_degrees": 114.3}
{"angle": "O5-C4-N6", "value_degrees": 120.7}
{"angle": "C4-N6-C7", "value_degrees": 121.9}
{"angle": "N6-C7-N8", "value_degrees": 121.2}
{"angle": "N6-C7-S11", "value_degrees": 125.7}
{"angle": "N8-C7-S11", "value_degrees": 113.1}

C[C@H]1NC[C@H](S(C)(=O)=O)c2noc(OCOc3ncon3)c21:

{"bond": "C1-C2", "length_angstrom": 1.516}
{"bond": "C2-N3", "length_angstrom": 1.464}
{"bond": "N3-C4", "length_angstrom": 1.450}
{"bond": "C4-C5", "length_angstrom": 1.557}
{"bond": "C5-S6", "length_angstrom": 1.797}
{"bond": "S6-C7", "length_angstrom": 1.760}
{"bond": "S6=O8", "length_angstrom": 1.434}
{"bond": "S6=O9", "length_angstrom": 1.437}
{"bond": "C5-C10", "length_angstrom": 1.493}
{"bond": "C10:N11", "length_angstrom": 1.312}
{"bond": "N11:O12", "length_angstrom": 1.392}
{"bond": "O12:C13", "length_angstrom": 1.345}
{"bond": "C13-O14", "length_angstrom": 1.341}
{"bond": "O14-C15", "length_angstrom": 1.421}
{"bond": "C15-O16", "length_angstrom": 1.412}
{"bond": "O16-C17", "length_angstrom": 1.341}
{"bond": "C17:N18", "length_angstrom": 1.366}
{"bond": "N18:C19", "length_angstrom": 1.295}
{"bond": "C19:O20", "length_angstrom": 1.327}
{"bond": "O20:N21", "length_angstrom": 1.401}
{"bond": "C13:C22", "length_angstrom": 1.356}
{"bond": "C22-C2", "length_angstrom": 1.501}
{"bond": "C22:C10", "length_angstrom": 1.418}
{"bond": "N21:C17", "length_angstrom": 1.304}

{"angle": "C1-C2-N3", "value_degrees": 110.0}
{"angle": "C1-C2-C22", "value_degrees": 112.9}
{"angle": "N3-C2-C22", "value_degrees": 109.2}
{"angle": "C2-N3-C4", "value_degrees": 113.0}
{"angle": "N3-C4-C5", "value_degrees": 114.5}
{"angle": "C4-C5-S6", "value_degrees": 106.3}
{"angle": "C4-C5-C10", "value_degrees": 109.5}
{"angle": "S6-C5-C10", "value_degrees": 113.4}
{"angle": "C5-S6-C7", "value_degrees": 105.7}
{"angle": "C5-S6-O8", "value_degrees": 106.1}
{"angle": "C5-S6-O9", "value_degrees": 107.8}
{"angle": "C7-S6-O8", "value_degrees": 108.5}
{"angle": "C7-S6-O9", "value_degrees": 108.5}
{"angle": "O8-S6-O9", "value_degrees": 119.4}

N[C@H]1C[C@H]([N+](=O)[O-])OC1=O:

{"bond": "N1-C2", "length_angstrom": 1.443}
{"bond": "C2-C3", "length_angstrom": 1.523}
{"bond": "C3-C4", "length_angstrom": 1.523}
{"bond": "C4-N5", "length_angstrom": 1.520}
{"bond": "N5=O6", "length_angstrom": 1.217}
{"bond": "N5-O7", "length_angstrom": 1.219}
{"bond": "C4-O8", "length_angstrom": 1.393}
{"bond": "O8-C9", "length_angstrom": 1.381}
{"bond": "C9=O10", "length_angstrom": 1.188}
{"bond": "C9-C2", "length_angstrom": 1.528}

{"angle": "N1-C2-C3", "value_degrees": 113.7}
{"angle": "N1-C2-C9", "value_degrees": 115.3}
{"angle": "C3-C2-C9", "value_degrees": 102.2}
{"angle": "C2-C3-C4", "value_degrees": 102.2}
{"angle": "C3-C4-N5", "value_degrees": 108.3}
{"angle": "C3-C4-O8", "value_degrees": 107.2}
{"angle": "N5-C4-O8", "value_degrees": 109.3}
{"angle": "C4-N5-O6", "value_degrees": 117.5}
{"angle": "C4-N5-O7", "value_degrees": 115.8}
{"angle": "O6-N5-O7", "value_degrees": 126.6}
{"angle": "C4-O8-C9", "value_degrees": 110.1}
{"angle": "O8-C9-O10", "value_degrees": 121.8}
{"angle": "O8-C9-C2", "value_degrees": 109.4}
{"angle": "O10-C9-C2", "value_degrees": 128.7}

N[C@H]1C[C@@H]([N+](=O)[O-])OC1=O:

{"bond": "N1-C2", "length_angstrom": 1.453}
{"bond": "C2-C3", "length_angstrom": 1.525}
{"bond": "C3-C4", "length_angstrom": 1.529}
{"bond": "C4-N5", "length_angstrom": 1.520}
{"bond": "N5=O6", "length_angstrom": 1.217}
{"bond": "N5-O7", "length_angstrom": 1.219}
{"bond": "C4-O8", "length_angstrom": 1.389}
{"bond": "O8-C9", "length_angstrom": 1.383}
{"bond": "C9=O10", "length_angstrom": 1.188}
{"bond": "C9-C2", "length_angstrom": 1.528}

{"angle": "N1-C2-C3", "value_degrees": 113.3}
{"angle": "N1-C2-C9", "value_degrees": 113.2}
{"angle": "C3-C2-C9", "value_degrees": 103.1}
{"angle": "C2-C3-C4", "value_degrees": 103.7}
{"angle": "C3-C4-N5", "value_degrees": 108.8}
{"angle": "C3-C4-O8", "value_degrees": 107.8}
{"angle": "N5-C4-O8", "value_degrees": 108.8}
{"angle": "C4-N5-O6", "value_degrees": 116.2}
{"angle": "C4-N5-O7", "value_degrees": 117.3}
{"angle": "O6-N5-O7", "value_degrees": 126.4}
{"angle": "C4-O8-C9", "value_degrees": 110.8}
{"angle": "O8-C9-O10", "value_degrees": 121.5}
{"angle": "O8-C9-C2", "value_degrees": 109.8}
{"angle": "O10-C9-C2", "value_degrees": 128.7}

CC(C)[C@H]1C[C@H]2CCC[C@]23CO[C@H](Cl)[C@H]13:

{"bond": "C1-C2", "length_angstrom": 1.524}
{"bond": "C2-C3", "length_angstrom": 1.525}
{"bond": "C2-C4", "length_angstrom": 1.528}
{"bond": "C4-C5", "length_angstrom": 1.533}
{"bond": "C5-C6", "length_angstrom": 1.531}
{"bond": "C6-C7", "length_angstrom": 1.543}
{"bond": "C7-C8", "length_angstrom": 1.540}
{"bond": "C8-C9", "length_angstrom": 1.527}
{"bond": "C9-C10", "length_angstrom": 1.531}
{"bond": "C10-C11", "length_angstrom": 1.528}
{"bond": "C11-O12", "length_angstrom": 1.434}
{"bond": "O12-C13", "length_angstrom": 1.381}
{"bond": "C13-Cl14", "length_angstrom": 1.829}
{"bond": "C13-C15", "length_angstrom": 1.536}
{"bond": "C15-C4", "length_angstrom": 1.540}
{"bond": "C10-C6", "length_angstrom": 1.542}
{"bond": "C15-C10", "length_angstrom": 1.547}

{"angle": "C1-C2-C3", "value_degrees": 110.0}
{"angle": "C1-C2-C4", "value_degrees": 111.2}
{"angle": "C3-C2-C4", "value_degrees": 111.3}
{"angle": "C2-C4-C5", "value_degrees": 114.6}
{"angle": "C2-C4-C15", "value_degrees": 113.9}
{"angle": "C5-C4-C15", "value_degrees": 103.3}
{"angle": "C4-C5-C6", "value_degrees": 105.0}
{"angle": "C5-C6-C7", "value_degrees": 115.1}
{"angle": "C5-C6-C10", "value_degrees": 102.7}
{"angle": "C7-C6-C10", "value_degrees": 106.6}
{"angle": "C6-C7-C8", "value_degrees": 105.4}
{"angle": "C7-C8-C9", "value_degrees": 104.0}
{"angle": "C8-C9-C10", "value_degrees": 102.9}
{"angle": "C9-C10-C11", "value_degrees": 111.7}